Enthalpies of homolysis of N#CCOS(=O)(=O)O, computed (isolated molecules, 298.15 K, machine-learned potential, ±1.9 kJ/mol)

bond: radicals formed | enthalpy of homolysis (kJ/mol)
- C-O: [CH2]C#N + [O]S(=O)(=O)O | 316.3
- O-S: N#CC[O] + O=[S](=O)O | 347.0
- C-H: N#C[CH]OS(=O)(=O)O + hydrogen atom, [H] | 389.8
- O-S: N#CCO[S](=O)=O + hydroxyl radical, [OH] | 392.9
- O-H: N#CCOS([O])(=O)=O + hydrogen atom, [H] | 464.5
- C-C: [C]#N + [CH2]OS(=O)(=O)O | 479.9